## Geometry of N/N=C/[N+](=O)[O-], CH3N3O2 (computed, isolated molecules, Å, at the energy minimum)

9
N/N=C/[N+](=O)[O-]
H -0.822 -1.954 0.527
O 1.843 1.203 -1.512
O 0.359 2.345 -0.403
H 0.949 -0.815 -0.612
N -1.025 -1.120 1.061
H -1.974 -1.054 1.383
C 0.386 0.034 -0.243
N 0.888 1.307 -0.747
N -0.602 0.053 0.546

Rotational constants (GHz): 11.399, 2.201, 1.847